Conformers (calculated, gas phase, atoms numbered as in the SMILES, hydrogens last, from a machine-learned potential, ±0.4 kJ/mol)

**COc1ccc(C2=C[C@H]2N(C)C)cc1**

conformer	shape	relative energy (kJ/mol)
1	C1-O2-C3-C4 0°; C5-C6-C7-C8 -177°; C8-C9-N10-C11 35°	0.0
2	C1-O2-C3-C4 1°; C5-C6-C7-C8 2°; C8-C9-N10-C11 -91°	0.8
3	C1-O2-C3-C4 0°; C5-C6-C7-C8 171°; C8-C9-N10-C11 -87°	1.7
4	C1-O2-C3-C4 -179°; C5-C6-C7-C8 169°; C8-C9-N10-C11 -88°	2.2

**NC(=O)C[C@H](S)C(=O)NCC=O**

conformer	shape	relative energy (kJ/mol)
1	H13-N1-C2-O3 161°; N1-C2-C4-C5 94°; C2-C4-C5-S6 67°; C4-C5-S6-H18 -35°; C4-C5-C7-O8 -45°; hydrogen bond N1-H···O8 2.30 Å	0.0
2	H13-N1-C2-O3 -156°; N1-C2-C4-C5 -106°; C2-C4-C5-S6 -160°; C4-C5-S6-H18 -81°; C4-C5-C7-O8 0°; hydrogen bond N1-H···O8 2.25 Å	7.7
3	H13-N1-C2-O3 3°; N1-C2-C4-C5 -166°; C2-C4-C5-S6 -165°; C4-C5-S6-H18 -86°; C4-C5-C7-O8 85°; hydrogen bond N9-H···O3 2.14 Å	9.7
4	H13-N1-C2-O3 168°; N1-C2-C4-C5 139°; C2-C4-C5-S6 -66°; C4-C5-S6-H18 -73°; C4-C5-C7-O8 46°	10.6
5	H13-N1-C2-O3 -161°; N1-C2-C4-C5 -102°; C2-C4-C5-S6 -172°; C4-C5-S6-H18 -66°; C4-C5-C7-O8 32°	14.1

**CO[C@]12CCNC[C@]1(C(F)F)CCN2**

conformer	shape	relative energy (kJ/mol)
1	C1-O2-C3-C4 -66°; C7-C8-C9-F10 178°; O2 on C3 axial; N14 on C3 equatorial; C9 on C8 axial; C12 on C8 equatorial	0.0
2	C1-O2-C3-C4 -61°; C7-C8-C9-F10 56°; O2 on C3 axial; N14 on C3 equatorial; C9 on C8 axial; C12 on C8 equatorial	7.2
3	C1-O2-C3-C4 -66°; C7-C8-C9-F10 -64°; O2 on C3 axial; N14 on C3 equatorial; C9 on C8 axial; C12 on C8 equatorial	7.9
4	C1-O2-C3-C4 -62°; C7-C8-C9-F10 59°; O2 on C3 axial; N14 on C3 equatorial; C9 on C8 axial; C12 on C8 equatorial	13.0
5	C1-O2-C3-C4 -77°; C7-C8-C9-F10 -45°; O2 on C3 axial; N14 on C3 equatorial; C9 on C8 axial; C12 on C8 equatorial	15.1

**CO[C@]12CCNC[C@@]1(C(F)F)CCN2**

conformer	shape	relative energy (kJ/mol)
1	C1-O2-C3-C4 27°; C7-C8-C9-F10 -57°; O2 on C3 equatorial; N14 on C3 axial; C9 on C8 axial; C12 on C8 equatorial	0.0
2	C1-O2-C3-C4 -63°; C7-C8-C9-F10 -59°	4.2
3	C1-O2-C3-C4 -79°; C7-C8-C9-F10 173°; O2 on C3 axial; N14 on C3 equatorial; C9 on C8 equatorial; C12 on C8 axial	9.7
4	C1-O2-C3-C4 -61°; C7-C8-C9-F10 -57°	15.2
5	C1-O2-C3-C4 32°; C7-C8-C9-F10 53°; O2 on C3 equatorial; N14 on C3 axial; C9 on C8 axial; C12 on C8 equatorial	15.6